Calculated enthalpies of isomers (isolated molecules, 298.15 K, ±0.2 kcal/mol):

C14H18O

| isomer | ΔH relative to the lowest isomer listed (kcal/mol) |
| --- | --- |
| C=C[C@@H](O/C=C\c1ccccc1)C(C)C | 0.0 |
| C=C[C@@H](O/C=C/c1ccccc1)C(C)C | 1.2 |

C8H15NO2S3

| isomer | ΔH relative to the lowest isomer listed (kcal/mol) |
| --- | --- |
| CC1(C)CS[C@@H]2SCC[C@@]21S(N)(=O)=O | 0.0 |
| CC1(C)CS[C@@H]2SCC[C@]21S(N)(=O)=O | 14.3 |

C7H13NO3

| isomer | ΔH relative to the lowest isomer listed (kcal/mol) |
| --- | --- |
| CCN(O)[C@H]1[C@H](C=O)C[C@@H]1O | 0.0 |
| CCN(O)[C@@H]1[C@@H](O)C[C@@H]1C=O | 0.8 |
| CCN(O)[C@@H]1[C@H](C=O)C[C@@H]1O | 0.9 |
| CCN(O)[C@@H]1[C@H](O)C[C@H]1C=O | 1.2 |

C7H7BrO

| isomer | ΔH relative to the lowest isomer listed (kcal/mol) |
| --- | --- |
| C#C[C@@H](/C=C/Br)OC=C | 0.0 |
| C#C[C@@H](/C=C\Br)OC=C | 0.1 |